Enthalpies of isomers (computed, isolated molecules, 298.15 K)

**C5H4F2N2O (±1.9 kJ/mol)**

isomer: enthalpy above the lowest of these (kJ/mol)
- Oc1nccc(C(F)F)n1: 0
- Oc1nccnc1C(F)F: 34
- Oc1ccc(C(F)F)nn1: 97
- N#C/C=N/C(=O)CC(F)F: 112

**C8H8F3NO (±1 kJ/mol)**

- N#C[C@H]1C[C@H](C(F)(F)F)CCC1=O: 0
- N#C[C@H]1C[C@@H](C(F)(F)F)CCC1=O: 5

**C18H28N4 (±4 kJ/mol)**

- CC(C)(C)[C@H]1CCCC[C@]1(NN)N(C#N)Cc1ccccc1: 0
- CC(C)C#C[C@]1(Cc2cnn[nH]2)CC[C@H](CN)[C@H]2CCC[C@@H]21: 46

**C6H12F2N2S (±0.9 kJ/mol)**

- CN(C)[C@H]1NSC[C@H]1C(F)F: 0
- CN(C)[C@H]1NSC[C@@H]1C(F)F: 3